Calculated enthalpies of homolysis of C=Cn1c(OC)cc(N(O)C(F)F)c1C(F)(F)F (gas phase, 298.15 K, machine-learned potential, ±0.03 eV):

bond: radicals formed; enthalpy of homolysis (eV)
C-H: C=Cn1c(OC)[c]c(N(O)C(F)F)c1C(F)(F)F + hydrogen atom ([H]); 5.263
C-F: C=Cn1c(OC)cc(N(O)[CH]F)c1C(F)(F)F + fluorine atom ([F]); 5.165
C-F: C=Cn1c(OC)cc(N(O)C(F)F)c1[C](F)F + fluorine atom ([F]); 5.140
C-H: [CH]=Cn1c(OC)cc(N(O)C(F)F)c1C(F)(F)F + hydrogen atom ([H]); 4.897
C-H: C=[C]n1c(OC)cc(N(O)C(F)F)c1C(F)(F)F + hydrogen atom ([H]); 4.706
C-O: C=Cn1[c]cc(N(O)C(F)F)c1C(F)(F)F + methoxy radical (C[O]); 4.609
C-C: C=Cn1[c]c(N(O)C(F)F)cc1OC + F[C](F)F; 4.567
C-H: C=Cn1c(OC)cc(N(O)[C](F)F)c1C(F)(F)F + hydrogen atom ([H]); 4.431
C-H: [CH2]Oc1cc(N(O)C(F)F)c(C(F)(F)F)n1C=C + hydrogen atom ([H]); 4.309
C-N: C=Cn1c(C(F)(F)F)[c]cc1OC + O[N]C(F)F; 3.812
O-H: C=Cn1c(OC)cc(N([O])C(F)F)c1C(F)(F)F + hydrogen atom ([H]); 3.380
C-N: vinyl radical ([CH]=C) + COC1=CC(N(O)C(F)F)=C(C(F)(F)F)[N]1; 3.313
C-N: C=Cn1c(OC)cc([N]O)c1C(F)(F)F + F[CH]F; 2.844
C-O: C=Cn1c([O])cc(N(O)C(F)F)c1C(F)(F)F + methyl radical ([CH3]); 2.141
N-O: C=Cn1c(OC)cc([N]C(F)F)c1C(F)(F)F + hydroxyl radical ([OH]); 2.000